One bond to hydrogen stretched or pressed, calculated positions (Å) and forces (meV/Å, ±9). Atoms in the order of the SMILES, hydrogens last

molecule,bond,relaxed length (Å),length (Å),"force on H, away from its neighbour (meV/Å)",energy above the relaxed shape (meV)
CC(=O)N/C=C\C=C\C(=O)O,C1–H13,1.087,1.305,-4000,535
COc1ccc([C@H](Br)Cc2ccc(F)cc2)cc1,C12–H28,1.080,0.950,6736,384

CC(=O)N/C=C\C=C\C(=O)O

20
positions, forces
C 3.769 -0.034 -0.294 -1472 -1573 -2632
C 2.842 0.181 0.873 -303 -107 -139
O 3.234 0.421 1.994 94 -7 -59
N 1.498 0.109 0.567 -9 30 35
C 0.516 0.323 1.517 43 0 1
C -0.811 0.273 1.293 -31 -4 -26
C -1.423 -0.009 0.020 6 12 37
C -2.750 -0.055 -0.188 3 5 5
C -3.266 -0.349 -1.532 -19 -1 -5
O -2.602 -0.566 -2.516 16 -2 -6
O -4.616 -0.350 -1.556 -9 -5 -13
H 4.619 -0.622 0.042 -66 -103 -135
H 3.194 -0.632 -1.302 1781 1833 3077
H 4.138 0.935 -0.626 -84 -67 -159
H 1.238 -0.095 -0.381 27 -10 4
H 0.920 0.539 2.494 4 4 14
H -1.461 0.461 2.135 6 -1 2
H -0.801 -0.200 -0.847 10 -5 -13
H -3.465 0.120 0.602 -2 -2 0
H -4.867 -0.549 -2.466 5 4 13

COc1ccc([C@H](Br)Cc2ccc(F)cc2)cc1

32
positions, forces
C -2.916 2.003 -3.148 -31 19 41
O -3.030 0.729 -2.543 9 7 -13
C -1.890 0.179 -2.052 -2 11 -1
C -0.645 0.795 -2.075 8 11 -7
C 0.457 0.128 -1.537 -4 -1 -5
C 0.338 -1.136 -0.980 -38 -30 8
C 1.521 -1.786 -0.338 25 6 2
Br 1.890 -3.532 -1.175 2 3 6
C 1.368 -2.000 1.169 3 -8 -13
C 1.252 -0.679 1.883 24 -6 2
C 2.397 -0.013 2.317 -129 -36 -24
C 2.316 1.227 2.941 -5331 -3080 -2078
C 1.068 1.792 3.119 -108 -139 -67
F 0.976 2.989 3.724 25 19 5
C -0.092 1.165 2.702 2 21 3
C 0.011 -0.074 2.081 17 14 10
C -0.924 -1.744 -0.972 30 9 -6
C -2.024 -1.099 -1.499 11 -2 3
H -2.245 1.971 -4.007 15 -2 -18
H -2.558 2.749 -2.436 -9 -13 -10
H -3.916 2.268 -3.477 17 -8 1
H -0.512 1.778 -2.499 -4 -7 4
H 1.423 0.616 -1.548 4 5 -3
H 2.419 -1.206 -0.540 -11 -5 3
H 2.234 -2.551 1.535 -13 4 -5
H 0.486 -2.615 1.351 -3 -3 4
H 3.368 -0.471 2.176 10 1 1
H 3.090 1.686 3.247 5509 3222 2156
H -1.048 1.641 2.863 -9 -2 1
H -0.887 -0.572 1.740 -4 -5 1
H -1.035 -2.741 -0.565 -1 5 0
H -2.999 -1.564 -1.503 -15 -7 -1